Proton affinity by substituent (computed, isolated molecules, 298.15 K, ±0.02 eV):

| substituent | molecule | product | proton affinity (eV) |
| --- | --- | --- | --- |
| methylsulfonyl | CC(=O)OCS(C)(=O)=O | CC(=O)[OH+]CS(C)(=O)=O | 7.706 |
| 4-pyridyl | CC(=O)OCc1ccncc1 | CC(=O)[OH+]Cc1ccncc1 | 7.743 |
| methyl | CCOC(C)=O | CC[OH+]C(C)=O | 7.812 |
| vinyl | C=CCOC(C)=O | C=CC[OH+]C(C)=O | 7.868 |
| dimethylphosphino | CC(=O)OCP(C)C | CC(=O)[OH+]CP(C)C | 7.871 |
| propynyl | CC#CCOC(C)=O | CC#CC[OH+]C(C)=O | 7.883 |
| isopropyl | CC(=O)OCC(C)C | CC(=O)[OH+]CC(C)C | 7.925 |
| 2-furyl | CC(=O)OCc1ccco1 | CC(=O)[OH+]Cc1ccco1 | 7.941 |

| substituent | molecule | product | proton affinity (eV) |
| --- | --- | --- | --- |
| cyano | COC(=O)CC#N | C[OH+]C(=O)CC#N | 7.267 |
| trifluoromethoxy | COC(=O)COC(F)(F)F | C[OH+]C(=O)COC(F)(F)F | 7.477 |
| chloro | COC(=O)CCl | C[OH+]C(=O)CCl | 7.547 |
| propargyl | C#CCCC(=O)OC | C#CCCC(=O)[OH+]C | 7.685 |
| sulfooxy | COC(=O)COS(=O)(=O)O | C[OH+]C(=O)COS(=O)(=O)O | 7.687 |
| mercapto | COC(=O)CS | C[OH+]C(=O)CS | 7.800 |
| 4-fluorophenyl | COC(=O)Cc1ccc(F)cc1 | C[OH+]C(=O)Cc1ccc(F)cc1 | 7.927 |
| 4-methoxyphenyl | COC(=O)Cc1ccc(OC)cc1 | COc1ccc(CC(=O)[OH+]C)cc1 | 8.165 |